Computed geometry (isolated molecules, Å, at the energy minimum):

17
C4H8BFO3
O -1.43 -0.90 0.64
H 1.23 -1.10 -2.41
H -0.37 -2.07 -0.59
C -0.21 -1.41 0.25
B 0.51 0.42 -1.40
H 0.73 0.38 2.12
H -1.82 1.11 0.66
O -0.00 1.67 -1.50
H 1.75 -0.54 0.16
H -1.64 0.36 2.26
F 0.31 -2.21 1.27
O 0.85 -0.24 -2.55
C -1.25 0.39 1.25
H -0.07 1.95 -2.42
H 0.45 1.73 1.02
C 0.71 -0.22 0.04
C 0.25 0.68 1.20
SMILES: OB(O)[C@H]1CCO[C@@H]1F

42
C13H25NO3
C 2.68 -0.96 1.59
C -0.16 0.59 -2.21
H 1.77 -1.51 -2.58
H 2.13 0.86 2.65
H -3.41 -0.02 0.24
H 1.16 0.17 0.81
H -0.52 -0.23 -2.84
H -1.41 3.01 -0.28
H -1.92 0.92 -1.05
O 3.41 -1.93 1.49
C -0.03 -1.92 -0.58
C -1.10 -0.87 -0.29
H -0.33 3.19 1.97
H 1.69 1.26 -1.33
C 0.22 3.44 1.07
H 2.03 -2.39 -0.32
C 1.96 -0.83 -1.75
H -3.73 -3.00 0.86
C -0.36 2.72 -0.12
N 1.68 -0.68 0.71
C -3.46 -1.07 -0.05
H 0.19 2.97 -1.03
C 2.81 0.02 2.73
H 1.27 3.17 1.20
O -2.31 -1.43 -0.80
C -3.64 -1.96 1.16
H -0.21 -2.75 0.10
O -0.30 1.33 0.13
H 1.80 0.87 -3.03
H 0.17 4.52 0.92
C 1.44 -1.49 -0.47
H 2.63 -0.51 3.66
H 3.04 -0.73 -1.65
H -0.43 1.51 -2.72
C 1.37 0.54 -2.08
H -2.80 -1.87 1.85
H -4.30 -1.18 -0.73
C -0.91 0.53 -0.88
H 3.84 0.39 2.75
H -0.21 -2.30 -1.59
H -1.18 -0.73 0.80
H -4.54 -1.68 1.71
SMILES: CCO[C@H]1CCC[C@@H](NC(C)=O)C[C@@H]1OCC